Bond lengths and angles (calculated, gas phase, atoms numbered as in the SMILES, hydrogens last)

OCCCC(=S)C(F)F

bond,length (Å)
O1-C2,1.417
C2-C3,1.520
C3-C4,1.540
C4-C5,1.497
C5=S6,1.619
C5-C7,1.513
C7-F8,1.357
C7-F9,1.358

angle,value (degrees)
O1-C2-C3,112.7
C2-C3-C4,113.9
C3-C4-C5,113.1
C4-C5-S6,125.0
C4-C5-C7,116.3
S6-C5-C7,118.7
C5-C7-F8,109.0
C5-C7-F9,109.4
F8-C7-F9,107.0

O=C(/C=C(/O)C(F)F)CC1CCC1

bond,length (Å)
O1=C2,1.219
C2-C3,1.473
C3=C4,1.342
C4-O5,1.346
C4-C6,1.510
C6-F7,1.353
C6-F8,1.370
C2-C9,1.513
C9-C10,1.508
C10-C11,1.545
C11-C12,1.545
C12-C13,1.545
C13-C10,1.544

angle,value (degrees)
O1-C2-C3,123.4
O1-C2-C9,121.5
C3-C2-C9,115.0
C2-C3-C4,124.6
C3-C4-O5,120.1
C3-C4-C6,124.7
O5-C4-C6,115.2
C4-C6-F7,109.6
C4-C6-F8,107.7
F7-C6-F8,106.3
C2-C9-C10,113.6
C9-C10-C11,118.3
C9-C10-C13,118.8
C11-C10-C13,88.2